Conformers (computed, isolated molecules, atoms numbered as in the SMILES, hydrogens last, from a machine-learned potential, ±0.1 kcal/mol):

C=C[C@@H]1CC[C@@H](Br)CC1

| conformer | shape | relative energy (kcal/mol) |
| --- | --- | --- |
| 1 | C1-C2-C3-C4 -119°; C2 on C3 equatorial; Br7 on C6 equatorial | 0.00 |
| 2 | C1-C2-C3-C4 3°; C2 on C3 equatorial; Br7 on C6 equatorial | 0.35 |
| 3 | C1-C2-C3-C4 -10°; C2 on C3 axial; Br7 on C6 axial | 1.62 |
| 4 | C1-C2-C3-C4 -121° | 6.55 |
| 5 | C1-C2-C3-C4 -121° | 6.68 |

C=C[C@@H]1CC[C@H](C(=O)OC)CC1

| conformer | shape | relative energy (kcal/mol) |
| --- | --- | --- |
| 1 | C1-C2-C3-C4 -118°; C5-C6-C7-O8 -103°; C6-C7-O9-C10 -178°; C2 on C3 axial; C7 on C6 equatorial | 0.00 |
| 2 | C1-C2-C3-C4 -9°; C5-C6-C7-O8 -15°; C6-C7-O9-C10 178°; C2 on C3 axial; C7 on C6 equatorial | 0.14 |
| 3 | C1-C2-C3-C4 -118°; C5-C6-C7-O8 118°; C6-C7-O9-C10 180°; C2 on C3 axial; C7 on C6 equatorial | 0.60 |
| 4 | C1-C2-C3-C4 -10°; C5-C6-C7-O8 106°; C6-C7-O9-C10 178°; C2 on C3 axial; C7 on C6 equatorial | 0.73 |
| 5 | C1-C2-C3-C4 -119°; C5-C6-C7-O8 -176°; C6-C7-O9-C10 -180°; C2 on C3 axial; C7 on C6 equatorial | 1.09 |

C=C[C@@H]1CC[C@@H](C(=O)OC)CC1

| conformer | shape | relative energy (kcal/mol) |
| --- | --- | --- |
| 1 | C1-C2-C3-C4 -119°; C5-C6-C7-O8 19°; C6-C7-O9-C10 -178°; C2 on C3 equatorial; C7 on C6 equatorial | 0.00 |
| 2 | C1-C2-C3-C4 122°; C5-C6-C7-O8 19°; C6-C7-O9-C10 -177°; C2 on C3 equatorial; C7 on C6 equatorial | 0.34 |
| 3 | C1-C2-C3-C4 3°; C5-C6-C7-O8 22°; C6-C7-O9-C10 -177°; C2 on C3 equatorial; C7 on C6 equatorial | 0.35 |
| 4 | C1-C2-C3-C4 -119°; C5-C6-C7-O8 -117°; C6-C7-O9-C10 -180°; C2 on C3 equatorial; C7 on C6 equatorial | 0.64 |
| 5 | C1-C2-C3-C4 2°; C5-C6-C7-O8 -107°; C6-C7-O9-C10 -178°; C2 on C3 equatorial; C7 on C6 equatorial | 1.01 |

C=C[C@@H]1CC[C@@H](C(C)(C)C)CC1

| conformer | shape | relative energy (kcal/mol) |
| --- | --- | --- |
| 1 | C1-C2-C3-C4 -119°; C5-C6-C7-C8 -176°; C2 on C3 equatorial; C7 on C6 equatorial | 0.00 |
| 2 | C1-C2-C3-C4 3°; C5-C6-C7-C8 -58°; C2 on C3 equatorial; C7 on C6 equatorial | 0.37 |
| 3 | C1-C2-C3-C4 -115°; C5-C6-C7-C8 -167° | 5.88 |
| 4 | C1-C2-C3-C4 -3°; C5-C6-C7-C8 -166° | 6.28 |
| 5 | C1-C2-C3-C4 -121°; C5-C6-C7-C8 -66° | 6.66 |

C=C[C@@H]1CC[C@@H](C(C)=O)CC1

| conformer | shape | relative energy (kcal/mol) |
| --- | --- | --- |
| 1 | C1-C2-C3-C4 -120°; C5-C6-C7-C8 -153°; C2 on C3 equatorial; C7 on C6 equatorial | 0.00 |
| 2 | C1-C2-C3-C4 2°; C5-C6-C7-C8 -153°; C2 on C3 equatorial; C7 on C6 equatorial | 0.35 |

C=C[C@@H]1CC[C@@H](C(F)(F)F)CC1

| conformer | shape | relative energy (kcal/mol) |
| --- | --- | --- |
| 1 | C1-C2-C3-C4 -119°; C5-C6-C7-F8 62°; C2 on C3 equatorial; C7 on C6 equatorial | 0.00 |
| 2 | C1-C2-C3-C4 4°; C5-C6-C7-F8 62°; C2 on C3 equatorial; C7 on C6 equatorial | 0.36 |
| 3 | C1-C2-C3-C4 -122°; C5-C6-C7-F8 58° | 6.13 |
| 4 | C1-C2-C3-C4 127°; C5-C6-C7-F8 178° | 6.43 |
| 5 | C1-C2-C3-C4 3°; C5-C6-C7-F8 -62° | 6.65 |